Calculated geometry (gas phase, Å, at the energy minimum)

CSCc1ccccc1F, C8H9FS:

19
C8H9FS
C 1.7624 1.3929 1.5969
S 0.0966 1.5154 2.2656
C -0.8429 1.4981 0.7144
C -0.6691 0.2311 -0.0666
C -1.3034 -0.9532 0.3136
C -1.1306 -2.1279 -0.4038
C -0.3053 -2.1425 -1.5254
C 0.3422 -0.9814 -1.9249
C 0.1469 0.1735 -1.1869
F 0.7821 1.2942 -1.5853
H 1.9856 2.2429 0.9562
H 1.8886 0.4664 1.0402
H 2.4426 1.3929 2.4449
H -1.8830 1.6105 1.0170
H -0.5653 2.3655 0.1204
H -1.9341 -0.9405 1.1927
H -1.6355 -3.0299 -0.0909
H -0.1658 -3.0536 -2.0884
H 0.9879 -0.9545 -2.7898

Rotational constants (GHz): 1.929, 0.833, 0.684

CSCc1ccncc1N[C@@H]1N[C@@](N)([C@@H](C)NO)[C@H](CO)O1, C13H23N5O3S:

45
C13H23N5O3S
C -2.9557 -3.1829 -0.6031
S -3.3156 -2.0037 0.7078
C -3.8233 -0.5705 -0.2936
C -3.5100 0.6790 0.4638
C -4.4943 1.3990 1.1248
C -4.1528 2.5510 1.8220
N -2.9010 2.9972 1.9137
C -1.9471 2.2951 1.2973
C -2.1877 1.1446 0.5411
N -1.1888 0.4562 -0.1649
C 0.1387 0.9744 -0.1824
N 0.8968 0.3822 -1.2772
C 2.1316 -0.1818 -0.7263
N 2.3500 -1.4644 -1.4014
C 3.3055 0.8103 -0.9675
C 2.9569 2.2665 -0.6943
N 4.5229 0.5617 -0.1950
O 4.8320 -0.8470 -0.1631
C 1.7905 -0.3566 0.7680
C 1.2084 -1.7185 1.1301
O 0.2394 -2.1944 0.2109
O 0.8853 0.7127 1.0104
H -2.1591 -2.8066 -1.2422
H -3.8432 -3.4023 -1.1924
H -2.6113 -4.0937 -0.1195
H -3.2477 -0.5966 -1.2203
H -4.8847 -0.6301 -0.5258
H -5.5235 1.0674 1.0890
H -4.9092 3.1306 2.3344
H -0.9383 2.6610 1.4303
H -1.1942 -0.5468 0.0128
H 0.0872 2.0575 -0.2753
H 0.3432 -0.3721 -1.6622
H 2.4388 -1.2791 -2.3952
H 3.2507 -1.8251 -1.1089
H 3.5660 0.7054 -2.0245
H 2.6801 2.4157 0.3498
H 2.1236 2.5721 -1.3204
H 3.8162 2.8938 -0.9219
H 4.3259 0.7809 0.7768
H 5.7485 -0.8618 -0.4458
H 2.6492 -0.1894 1.4206
H 2.0305 -2.4349 1.2240
H 0.7186 -1.6294 2.0983
H 0.7511 -2.3266 -0.6028

Rotational constants (GHz): 0.446, 0.165, 0.132

CSCc1ccncc1N[C@@H]1N[C@@](N)([C@H](C)NO)[C@@H](CO)O1, C13H23N5O3S:

45
C13H23N5O3S
C 3.7073 -2.3205 3.2217
S 2.0786 -2.8622 2.6806
C 1.0542 -1.5720 3.4512
C 1.4374 -0.1762 3.0711
C 1.9887 0.6854 4.0093
C 2.3155 1.9869 3.6499
N 2.1129 2.4678 2.4244
C 1.5864 1.6452 1.5145
C 1.2443 0.3111 1.7673
N 0.6862 -0.5255 0.7997
C 0.7211 -0.1211 -0.5923
N -0.2876 0.8669 -0.9026
C -1.4274 0.0854 -1.4188
N -2.2361 -0.4819 -0.3485
C -2.3193 0.9556 -2.3064
C -2.9439 2.1184 -1.5461
N -3.3026 0.0454 -2.8974
O -4.2193 0.8376 -3.6753
C -0.7164 -1.0718 -2.1430
C -0.2937 -0.8199 -3.5745
O 0.4980 0.3652 -3.6416
O 0.4355 -1.3026 -1.3286
H 3.7736 -2.3308 4.3080
H 3.9326 -1.3252 2.8460
H 4.4226 -3.0305 2.8142
H 0.0393 -1.7961 3.1184
H 1.0944 -1.6899 4.5332
H 2.1524 0.3446 5.0236
H 2.7469 2.6680 4.3712
H 1.4060 2.0751 0.5403
H 1.0233 -1.4782 0.8837
H 1.7073 0.2582 -0.8776
H 0.0719 1.4189 -1.6752
H -2.4336 0.2561 0.3175
H -1.6698 -1.1489 0.1634
H -1.7104 1.3447 -3.1237
H -3.5193 2.7358 -2.2301
H -2.1754 2.7293 -1.0754
H -3.6225 1.7559 -0.7732
H -3.8661 -0.3107 -2.1305
H -4.1944 0.4016 -4.5288
H -1.3271 -1.9733 -2.1250
H 0.2917 -1.6824 -3.8988
H -1.1861 -0.7328 -4.1965
H 0.9230 0.3936 -4.4991

Rotational constants (GHz): 0.472, 0.136, 0.125

CSCc1ccncc1N[C@@H]1N[C@](N)([C@@H](C)NO)[C@@H](CO)O1, C13H23N5O3S:

45
C13H23N5O3S
C -0.2896 -1.6626 4.7218
S 0.6499 -0.5316 3.6837
C -0.6660 0.6455 3.2477
C -1.8572 0.0197 2.5919
C -3.0799 -0.0355 3.2467
C -4.1830 -0.5918 2.6109
N -4.1330 -1.0741 1.3703
C -2.9608 -1.0281 0.7333
C -1.7855 -0.5176 1.2965
N -0.5698 -0.4896 0.6100
C -0.4262 -1.2406 -0.6158
N 0.9691 -1.2285 -0.9747
C 1.1680 -0.0680 -1.8892
N 1.7514 -0.4370 -3.1602
C 2.0484 0.9739 -1.1591
C 3.4242 0.4461 -0.7934
N 2.1706 2.2783 -1.8091
O 2.9309 2.1298 -3.0294
C -0.2902 0.4587 -2.0846
C -0.6672 0.8293 -3.5050
O 0.1410 1.8811 -3.9858
O -1.1294 -0.6096 -1.6639
H -0.7008 -1.1378 5.5818
H 0.4077 -2.4212 5.0681
H -1.0898 -2.1373 4.1592
H -0.1846 1.3556 2.5730
H -0.9708 1.1800 4.1464
H -3.1748 0.3661 4.2473
H -5.1408 -0.6433 3.1109
H -2.9607 -1.3945 -0.2836
H 0.2251 -0.6478 1.2168
H -0.8180 -2.2572 -0.5316
H 1.1929 -2.0776 -1.4743
H 2.7481 -0.5805 -3.0925
H 1.3205 -1.2679 -3.5428
H 1.5053 1.1890 -0.2347
H 3.9326 1.1744 -0.1642
H 4.0411 0.2921 -1.6769
H 3.3354 -0.4907 -0.2496
H 1.2565 2.5580 -2.1562
H 3.5828 2.8281 -2.9450
H -0.4477 1.3223 -1.4304
H -1.6970 1.1804 -3.5151
H -0.6070 -0.0530 -4.1459
H 1.0281 1.5152 -4.1035

Rotational constants (GHz): 0.426, 0.159, 0.131